Loss of hydrogen from the alcohol by substituent, computed (isolated molecules, 298.15 K, from a machine-learned potential, ±0.03 eV)

substituent	molecule	product	reaction enthalpy (eV)
carbamoyl	NC(=O)CC(O)CC(=O)O	NC(=O)CC(=O)CC(=O)O + [H][H]	0.864
mercapto	O=C(O)CC(O)CS	O=C(O)CC(=O)CS + [H][H]	0.789
tert-butyl	CC(C)(C)CC(O)CC(=O)O	CC(C)(C)CC(=O)CC(=O)O + [H][H]	0.732
chloromethyl	O=C(O)CC(O)CCCl	O=C(O)CC(=O)CCCl + [H][H]	0.821
H	CC(O)CC(=O)O	CC(=O)CC(=O)O + [H][H]	0.781
methylthio	CSCC(O)CC(=O)O	CSCC(=O)CC(=O)O + [H][H]	0.763
propargyl	C#CCCC(O)CC(=O)O	C#CCCC(=O)CC(=O)O + [H][H]	0.818
acetyl	CC(=O)CC(O)CC(=O)O	CC(=O)CC(=O)CC(=O)O + [H][H]	0.809
vinyl	C=CCC(O)CC(=O)O	C=CCC(=O)CC(=O)O + [H][H]	0.812